# Calculated bond lengths and angles (isolated molecules, atoms numbered as in the SMILES, hydrogens last)

## N#CCC(=O)C(=O)CN

| bond | length (Å) |
| --- | --- |
| N1#C2 | 1.155 |
| C2-C3 | 1.457 |
| C3-C4 | 1.518 |
| C4=O5 | 1.204 |
| C4-C6 | 1.534 |
| C6=O7 | 1.209 |
| C6-C8 | 1.512 |
| C8-N9 | 1.443 |

| angle | value (degrees) |
| --- | --- |
| N1-C2-C3 | 179.3 |
| C2-C3-C4 | 112.4 |
| C3-C4-O5 | 124.5 |
| C3-C4-C6 | 114.8 |
| O5-C4-C6 | 120.7 |
| C4-C6-O7 | 119.1 |
| C4-C6-C8 | 116.7 |
| O7-C6-C8 | 124.3 |
| C6-C8-N9 | 115.3 |

## N#CCC(=O)C(=O)F

| bond | length (Å) |
| --- | --- |
| N1#C2 | 1.155 |
| C2-C3 | 1.457 |
| C3-C4 | 1.515 |
| C4=O5 | 1.197 |
| C4-C6 | 1.533 |
| C6=O7 | 1.184 |
| C6-F8 | 1.321 |

| angle | value (degrees) |
| --- | --- |
| N1-C2-C3 | 179.0 |
| C2-C3-C4 | 112.2 |
| C3-C4-O5 | 125.7 |
| C3-C4-C6 | 112.9 |
| O5-C4-C6 | 121.4 |
| C4-C6-O7 | 124.6 |
| C4-C6-F8 | 112.3 |
| O7-C6-F8 | 123.2 |